Conformers of C(=N\[C@@H]1CC[C@@H]2CC[C@@H]2O1)/[C@H]1CCCCS1 (computed, isolated molecules, atoms numbered as in the SMILES, hydrogens last, from a machine-learned potential, ±0.004 eV)

| conformer | shape | energy above the lowest (eV) |
| --- | --- | --- |
| 1 | C1-N2-C3-C4 128°; N2-C1-C11-C12 -4° | 0.000 |
| 2 | C1-N2-C3-C4 120°; N2-C1-C11-C12 -2° | 0.018 |
| 3 | C1-N2-C3-C4 123°; N2-C1-C11-C12 112° | 0.027 |
| 4 | C1-N2-C3-C4 -130°; N2-C1-C11-C12 108° | 0.148 |
| 5 | C1-N2-C3-C4 121°; N2-C1-C11-C12 114° | 0.167 |